Computed torsional energies (isolated molecules, the rest relaxed at each angle, atoms numbered as in the SMILES, hydrogens last, ±0.1 kcal/mol)

FCc1ccc(-c2cccs2)[nH]1

| F1-C2-C3-C4 angle (degrees) | torsional energy (kcal/mol) |
| --- | --- |
| -150 | 0.6 |
| -120 | 0.0 |
| -90 | 0.3 |
| -60 | 1.8 |
| -30 | 3.0 |
| 0 | 3.2 |
| 30 | 3.0 |
| 60 | 1.8 |
| 90 | 0.3 |
| 120 | 0.0 |
| 150 | 0.6 |
| 180 | 1.5 |

CC(=O)Nc1ccccn1

| C2-N4-C5-C6 angle (degrees) | torsional energy (kcal/mol) |
| --- | --- |
| -150 | 8.6 |
| -120 | 8.7 |
| -90 | 6.8 |
| -60 | 3.1 |
| -30 | 0.7 |
| 0 | 0.0 |
| 30 | 0.7 |
| 60 | 3.1 |
| 90 | 6.8 |
| 120 | 8.7 |
| 150 | 8.6 |
| 180 | 9.2 |

FC(F)(F)c1ccc(-c2cnco2)cc1

| F1-C2-C5-C6 angle (degrees) | torsional energy (kcal/mol) |
| --- | --- |
| -150 | 0.0 |
| -120 | 0.0 |
| -90 | 0.0 |
| -60 | 0.0 |
| -30 | 0.0 |
| 0 | 0.0 |
| 30 | 0.0 |
| 60 | 0.0 |
| 90 | 0.0 |
| 120 | 0.0 |
| 150 | 0.0 |
| 180 | 0.0 |

C[S@@](=O)/C=C/[N+](=O)[O-]

| C1-S2-C4-C5 angle (degrees) | torsional energy (kcal/mol) |
| --- | --- |
| -150 | 2.1 |
| -120 | 0.0 |
| -90 | 1.9 |
| -60 | 5.6 |
| -30 | 6.4 |
| 0 | 5.0 |
| 30 | 4.6 |
| 60 | 4.7 |
| 90 | 3.6 |
| 120 | 2.7 |
| 150 | 3.7 |
| 180 | 4.9 |